Electron affinities of radicals (computed, gas phase, 298.15 K, ±2 kJ/mol):

radical                    anion                       electron affinity (kJ/mol)
[CH2]C(=O)OCOC(=O)NCCN     [CH2-]C(=O)OCOC(=O)NCCN     208.3
CC(=O)OCOC(=O)[N]CCN       CC(=O)OCOC(=O)[N-]CCN       303.8
[CH2]C(=O)OCOC(=O)NCCl     [CH2-]C(=O)OCOC(=O)NCCl     217.5
CC(=O)OCOC(=O)[N]CCl       CC(=O)OCOC(=O)[N-]CCl       343.9
[CH2]C(=O)OCOC(=O)NCN      [CH2-]C(=O)OCOC(=O)NCN      205.6
CC(=O)OCOC(=O)[N]CN        CC(=O)OCOC(=O)[N-]CN        303.8
CC(=O)OCOC(=O)NC[NH]       CC(=O)OCOC(=O)NC[NH-]       153.1
[CH2]C(=O)OCOC(=O)NCN(C)C  [CH2-]C(=O)OCOC(=O)NCN(C)C  205.2
CC(=O)OCOC(=O)[N]CN(C)C    CC(=O)OCOC(=O)[N-]CN(C)C    298.4
[CH2]C(=O)OCOC(=O)NCO      [CH2-]C(=O)OCOC(=O)NCO      239.3
CC(=O)OCOC(=O)[N]CO        CC(=O)OCOC(=O)[N-]CO        317.4
CC(=O)OCOC(=O)NC[O]        CC(=O)OCOC(=O)NC[O-]        254.7
[CH2]C(=O)OCOC(=O)NCS      [CH2-]C(=O)OCOC(=O)NCS      211.2
CC(=O)OCOC(=O)[N]CS        CC(=O)OCOC(=O)[N-]CS        322.7
CC(=O)OCOC(=O)NC[S]        CC(=O)OCOC(=O)NC[S-]        255.2